**Enthalpies of isomers, computed (isolated molecules, 298.15 K)**

C10H10O (±0.5 kcal/mol)

| isomer | enthalpy above the lowest of these (kcal/mol) |
| --- | --- |
| CC#C/C=C(\C)c1ccco1 | 11.8 |
| C=C=CCOc1ccccc1 | 6.1 |
| C#C[C@@H](O)Cc1ccccc1 | 0.0 |

C12H14N2O (±0.7 kcal/mol)

| isomer | enthalpy above the lowest of these (kcal/mol) |
| --- | --- |
| CC(C)c1cnc2ccccc2c1NO | 40.8 |
| C/N=C(/CCO)Cc1ccc(C#N)cc1 | 27.0 |
| CN(C)c1ccc2ccc(CO)nc2c1 | 13.5 |
| CC(=O)C[C@@](N)(C#N)Cc1ccccc1 | 11.5 |
| CC(C)c1cccc(NC(=O)CC#N)c1 | 0.0 |

C8H18NOPS (±0.5 kcal/mol)

| isomer | enthalpy above the lowest of these (kcal/mol) |
| --- | --- |
| CS[C@@H]1CC[C@](NO)(P(C)C)C1 | 37.4 |
| CCO[C@@H]1CCN[C@H](P(C)C)S1 | 13.7 |
| CP(C)[C@@H]1CSCC[C@H](O)[C@H]1N | 4.5 |
| CP(C)OCC[C@@H]1CCNCS1 | 0.0 |

C5H10FNO2 (±0.4 kcal/mol)

| isomer | enthalpy above the lowest of these (kcal/mol) |
| --- | --- |
| O=[N+]([O-])CCCCCF | 56.3 |
| CN(C)COC(=O)CF | 6.5 |
| CN(CCO)C(=O)CF | 2.4 |
| O=CN(CCO)CCF | 0.0 |

C14H23N5O3S (±1 kcal/mol)

| isomer | enthalpy above the lowest of these (kcal/mol) |
| --- | --- |
| CS(=O)(=O)[C@@]1(CCn2cnnc2)CCC[C@@]2(/C=N/O)CCN[C@H]21 | 34.1 |
| CS[C@@]12CCCC[C@]1(NN)NCO[C@H]2COc1ncncc1O | 13.7 |
| CCO[C@@H]1COC[C@](C)(/N=C/c2nc(N)n[nH]2)[C@@H](SC(C)=O)C1 | 0.0 |

C12H23N4PS (±0.3 kcal/mol)

| isomer | enthalpy above the lowest of these (kcal/mol) |
| --- | --- |
| CN[C@@H]1C[C@H](P(C)C)C[C@@H](CN)Cc2nnsc21 | 3.0 |
| CN[C@@H]1C[C@@H](P(C)C)C[C@@H](CN)Cc2nnsc21 | 2.1 |
| CN[C@@H]1C[C@H](P(C)C)C[C@H](CN)Cc2nnsc21 | 1.4 |
| CN[C@@H]1C[C@@H](P(C)C)C[C@H](CN)Cc2nnsc21 | 0.0 |

C5H11O4PS (±0.2 kcal/mol)

| isomer | enthalpy above the lowest of these (kcal/mol) |
| --- | --- |
| CSC/C=C\COP(=O)(O)O | 1.9 |
| CSC/C=C/COP(=O)(O)O | 0.0 |

C15H20N2O2 (±0.3 kcal/mol)

| isomer | enthalpy above the lowest of these (kcal/mol) |
| --- | --- |
| CC(=O)N[C@@H]1c2cccc(C=O)c2CN[C@@H]1C(C)C | 1.1 |
| CC(=O)N[C@@H]1c2cccc(C=O)c2CN[C@H]1C(C)C | 0.0 |